**Calculated bonds broken and formed (gas phase, 298.15 K, bond dissociation enthalpies in kJ/mol, ±2 kJ/mol)**

NCC=CC(=O)CN + [H][H] → NCC=O + C=CCN
Broken: C-C in NCC=CC(=O)CN 404.3, H-H in [H][H] 435.4
Formed: C-H in NCC=O 371.8, C-H in C=CCN 465.9
ΔH = 839.7 - 837.7 = 2.0 kJ/mol

NCC=CC(=O)CO + C → CC(=O)CO + C=CCN
Broken: C-C in NCC=CC(=O)CO 419.2, C-H in C 438.0
Formed: C-C in CC(=O)CO 365.9, C-H in C=CCN 465.9
ΔH = 857.2 - 831.8 = 25.4 kJ/mol

NCCC(=O)C=CCS + O → OC=CCS + NCCC=O
Broken: C-C in NCCC(=O)C=CCS 405.4, O-H in O 496.4
Formed: C-O in OC=CCS 462.0, C-H in NCCC=O 375.1
ΔH = 901.8 - 837.1 = 64.7 kJ/mol